Geometry, computed (isolated molecules, Å, at the energy minimum):

21
C8H9NO2S
O 0.466 2.599 -1.336
C -2.237 -0.547 -0.448
H 0.259 -0.426 -1.434
H -2.193 -1.133 -1.355
H 3.019 -0.457 -1.551
H 1.179 -0.003 1.439
H -3.883 0.688 2.206
N 1.976 1.247 -0.124
O 2.651 -1.308 -1.295
H 1.787 -2.139 0.326
H 3.223 -1.180 0.694
C -3.404 -0.392 0.350
C 0.820 1.590 -0.800
S -1.570 0.966 1.493
C 1.441 -0.031 0.379
C -3.185 0.401 1.438
C 2.321 -1.224 0.075
H 2.634 1.877 0.308
C 0.206 0.193 -0.539
H -4.356 -0.848 0.128
C -1.155 0.128 0.045
SMILES: O=C1N[C@H](CO)[C@H]1c1cccs1

21
C8H9NO2S
C 0.770 -0.042 -0.667
C 0.040 -0.024 -1.823
N -1.040 -1.823 1.346
O -0.398 -3.071 -0.546
H 1.835 2.710 -2.605
S 1.903 1.262 -0.642
C 1.378 1.838 -2.170
H 0.336 1.973 1.263
C 0.388 1.055 -2.684
H 1.642 -1.345 0.795
C 0.664 -0.993 0.469
C -0.256 -0.635 1.690
C -1.044 0.657 1.621
H -1.811 -2.285 1.801
C -0.304 -2.180 0.254
H -1.867 0.609 2.333
H -1.470 0.777 0.621
O -0.253 1.767 1.994
H -0.700 -0.776 -2.053
H -0.072 1.234 -3.643
H 0.258 -0.707 2.648
SMILES: O=C1N[C@H](CO)[C@@H]1c1cccs1

23
C9H10N2O2
O 2.010 0.433 -1.508
C -0.962 -2.147 0.153
C -0.833 -0.810 -0.607
H -0.150 1.667 3.292
C -0.900 1.692 -0.420
H 0.456 -1.555 -2.274
H 0.599 -3.544 -0.396
C -0.477 0.442 1.559
N -0.487 2.847 1.646
N 0.174 -2.632 -0.431
H 1.806 -0.599 0.291
C -0.759 2.847 0.338
H -0.872 3.820 -0.124
C 1.792 -0.765 -0.790
H -1.130 1.761 -1.476
C -0.746 0.449 0.194
C 0.488 -1.421 -1.193
O -1.738 -2.607 0.945
H 2.621 -1.429 -1.035
H -0.381 -0.489 2.101
H -1.603 -0.727 -1.373
C -0.358 1.654 2.231
H 1.451 1.114 -1.124
SMILES: O=C1N[C@H](CO)[C@@H]1c1ccncc1

33
C14H17NO
C 0.180 0.156 -0.113
H 0.953 0.988 5.078
C -0.708 -0.419 -2.373
C -2.856 -1.284 -3.083
H 2.539 1.171 3.158
H 0.732 -2.043 -0.086
C -2.101 -0.335 -2.403
H 2.130 2.904 3.171
C 1.725 1.895 3.152
H 1.113 0.636 -1.973
H -0.353 1.560 -1.631
C 0.099 0.567 -1.574
H -1.157 0.732 3.039
H 1.874 1.547 0.214
C 1.222 0.881 0.782
N 0.930 -1.080 0.133
C -0.069 0.709 3.078
C -2.226 -2.333 -3.745
H -2.596 0.482 -1.893
C -0.087 -1.473 -3.041
H -2.811 -3.069 -4.276
C 1.847 -0.514 0.974
H -3.934 -1.202 -3.100
H -0.342 -3.234 -4.238
H 0.131 2.435 1.771
O 2.752 -0.973 1.623
H 0.271 -0.327 3.079
H -0.816 0.133 0.335
C 0.639 1.521 4.184
C 0.712 1.547 2.036
C -0.839 -2.425 -3.723
H 0.994 -1.546 -3.029
H 0.051 2.391 4.474
SMILES: O=C1N[C@H](Cc2ccccc2)[C@H]1C1CCC1

25
C10H10N2O3
N 2.114 -1.928 -1.966
C -2.940 0.766 1.413
H -0.554 -1.808 -0.629
H 1.299 1.787 -0.325
H 0.810 0.187 2.119
N 1.419 0.983 -0.919
C -0.240 0.357 1.916
C 0.486 -0.076 -1.318
C -0.819 -0.212 0.782
C -2.176 0.001 0.540
H -3.992 0.917 1.216
C -1.002 1.125 2.791
H -2.639 -0.445 -0.332
H 1.371 -0.546 -3.336
O 1.710 -2.842 -2.668
O 3.543 1.031 -1.948
H -2.948 1.925 3.220
O 2.861 -2.043 -1.007
H -0.373 0.307 -1.870
C 0.023 -0.989 -0.195
C -2.353 1.333 2.540
C 2.449 0.600 -1.726
C 1.604 -0.573 -2.279
H -0.542 1.555 3.669
H 0.890 -1.413 0.310
SMILES: O=C1N[C@H](Cc2ccccc2)[C@@H]1[N+](=O)[O-]

15
C5H6ClNO2
H 1.999 -0.229 1.518
O 0.860 0.834 -2.243
H 0.273 1.298 0.672
O -1.914 0.048 1.306
Cl 1.000 -2.275 1.029
C -2.260 0.701 0.081
C 1.429 -0.580 0.665
C 1.033 0.353 -1.161
N 2.051 -0.395 -0.617
H 2.891 -0.786 -1.010
H -3.183 0.365 -0.371
C 0.264 0.327 0.178
H -2.077 1.768 0.063
H -1.244 -1.213 -0.257
C -1.125 -0.215 0.146
SMILES: O=C1N[C@H](Cl)[C@@H]1[C@@H]1CO1